**Effects of one substituent (calculated, isolated molecules, 298.15 K, machine-learned potential, ±2 kJ/mol)**

Bond dissociation enthalpy:

substituent      molecule              product                          bond dissociation enthalpy (kJ/mol)
methoxycarbonyl  C#CCCCCCC(=O)OC       C#CC[CH2] + [CH2]CCC(=O)OC       379.5
fluoro           C#CCCCCCF             C#CC[CH2] + [CH2]CCF             377.7
cyclopropyl      C#CCCCCCC1CC1         C#CC[CH2] + [CH2]CCC1CC1         376.7
vinyl            C#CCCCCCC=C           C#CC[CH2] + [CH2]CCC=C           377.1
ethyl            C#CCCCCCCC            C#CC[CH2] + [CH2]CCCC            374.0
methyl           C#CCCCCCC             C#CC[CH2] + [CH2]CCC             375.0
ethynyl          C#CCCCCCC#C           C#CC[CH2] + C#CCC[CH2]           377.6
dimethylamino    C#CCCCCCN(C)C         C#CC[CH2] + [CH2]CCN(C)C         376.5
carboxy          C#CCCCCCC(=O)O        C#CC[CH2] + [CH2]CCC(=O)O        377.3
bromo            C#CCCCCCBr            C#CC[CH2] + [CH2]CCBr            377.5
phenyl           C#CCCCCCc1ccccc1      C#CC[CH2] + [CH2]CCc1ccccc1      377.8
acetoxy          C#CCCCCCOC(C)=O       C#CC[CH2] + [CH2]CCOC(C)=O       378.2
trifluoromethyl  C#CCCCCCC(F)(F)F      C#CC[CH2] + [CH2]CCC(F)(F)F      378.4
hydroxy          C#CCCCCCO             C#CC[CH2] + [CH2]CCO             377.2
hydroxymethyl    C#CCCCCCCO            C#CC[CH2] + [CH2]CCCO            376.1
acetyl           C#CCCCCCC(C)=O        C#CC[CH2] + [CH2]CCC(C)=O        378.2
H                C#CCCCCC              C#CC[CH2] + [CH2]CC              376.4
isopropyl        C#CCCCCCC(C)C         C#CC[CH2] + [CH2]CCC(C)C         376.7
methylthio       C#CCCCCCSC            C#CC[CH2] + [CH2]CCSC            377.0
chloro           C#CCCCCCCl            C#CC[CH2] + [CH2]CCCl            378.3
tert-butyl       C#CCCCCCC(C)(C)C      C#CC[CH2] + [CH2]CCC(C)(C)C      377.1
acetamido        C#CCCCCCNC(C)=O       C#CC[CH2] + [CH2]CCNC(C)=O       377.5
carbamoyl        C#CCCCCCC(N)=O        C#CC[CH2] + [CH2]CCC(N)=O        379.1
benzyl           C#CCCCCCCc1ccccc1     C#CC[CH2] + [CH2]CCCc1ccccc1     378.0
methoxy          C#CCCCCCOC            C#CC[CH2] + [CH2]CCOC            377.8
nitro            C#CCCCCC[N+](=O)[O-]  C#CC[CH2] + [CH2]CC[N+](=O)[O-]  379.0
amino            C#CCCCCCN             C#CC[CH2] + [CH2]CCN             376.0
cyano            C#CCCCCCC#N           C#CC[CH2] + [CH2]CCC#N           379.0
formyl           C#CCCCCCC=O           C#CC[CH2] + [CH2]CCC=O           377.2
aminomethyl      C#CCCCCCCN            C#CC[CH2] + [CH2]CCCN            377.2
methylsulfonyl   C#CCCCCCS(C)(=O)=O    C#CC[CH2] + [CH2]CCS(C)(=O)=O    379.1
mercapto         C#CCCCCCS             C#CC[CH2] + [CH2]CCS             376.5

Proton affinity:

substituent      molecule                         product                              proton affinity (kJ/mol)
mercapto         Sc1ccc(Cc2ccccc2)nn1             Sc1ccc(Cc2ccccc2)[nH+]n1             957.5
hydroxy          Oc1ccc(Cc2ccccc2)nn1             Oc1ccc(Cc2ccccc2)[nH+]n1             956.5
acetyl           CC(=O)c1ccc(Cc2ccccc2)nn1        CC(=O)c1ccc(Cc2ccccc2)[nH+]n1        944.5
methylsulfonyl   CS(=O)(=O)c1ccc(Cc2ccccc2)nn1    CS(=O)(=O)c1ccc(Cc2ccccc2)[nH+]n1    923.2
nitro            O=[N+]([O-])c1ccc(Cc2ccccc2)nn1  O=[N+]([O-])c1ccc(Cc2ccccc2)[nH+]n1  904.7
dimethylamino    CN(C)c1ccc(Cc2ccccc2)nn1         CN(C)c1ccc(Cc2ccccc2)[nH+]n1         1004.2
carbamoyl        NC(=O)c1ccc(Cc2ccccc2)nn1        NC(=O)c1ccc(Cc2ccccc2)[nH+]n1        940.5
acetoxy          CC(=O)Oc1ccc(Cc2ccccc2)nn1       CC(=O)Oc1ccc(Cc2ccccc2)[nH+]n1       960.7
isopropyl        CC(C)c1ccc(Cc2ccccc2)nn1         CC(C)c1ccc(Cc2ccccc2)[nH+]n1         978.5
amino            Nc1ccc(Cc2ccccc2)nn1             Nc1ccc(Cc2ccccc2)[nH+]n1             986.3
chloro           Clc1ccc(Cc2ccccc2)nn1            Clc1ccc(Cc2ccccc2)[nH+]n1            939.1
aminomethyl      NCc1ccc(Cc2ccccc2)nn1            NCc1ccc(Cc2ccccc2)[nH+]n1            979.7
cyclopropyl      c1ccc(Cc2ccc(C3CC3)nn2)cc1       c1ccc(Cc2ccc(C3CC3)n[nH+]2)cc1       979.0
vinyl            C=Cc1ccc(Cc2ccccc2)nn1           C=Cc1ccc(Cc2ccccc2)[nH+]n1           970.5
trifluoromethyl  FC(F)(F)c1ccc(Cc2ccccc2)nn1      FC(F)(F)c1ccc(Cc2ccccc2)[nH+]n1      923.3
H                c1ccc(Cc2cccnn2)cc1              c1ccc(Cc2cccn[nH+]2)cc1              958.4
bromo            Brc1ccc(Cc2ccccc2)nn1            Brc1ccc(Cc2ccccc2)[nH+]n1            940.9
ethynyl          C#Cc1ccc(Cc2ccccc2)nn1           C#Cc1ccc(Cc2ccccc2)[nH+]n1           955.3
methoxycarbonyl  COC(=O)c1ccc(Cc2ccccc2)nn1       COC(=O)c1ccc(Cc2ccccc2)[nH+]n1       952.3
ethyl            CCc1ccc(Cc2ccccc2)nn1            CCc1ccc(Cc2ccccc2)[nH+]n1            976.0
cyano            N#Cc1ccc(Cc2ccccc2)nn1           N#Cc1ccc(Cc2ccccc2)[nH+]n1           910.3
methylthio       CSc1ccc(Cc2ccccc2)nn1            CSc1ccc(Cc2ccccc2)[nH+]n1            971.9
fluoro           Fc1ccc(Cc2ccccc2)nn1             Fc1ccc(Cc2ccccc2)[nH+]n1             933.2
acetamido        CC(=O)Nc1ccc(Cc2ccccc2)nn1       CC(=O)Nc1ccc(Cc2ccccc2)[nH+]n1       969.2
methyl           Cc1ccc(Cc2ccccc2)nn1             Cc1ccc(Cc2ccccc2)[nH+]n1             973.4
tert-butyl       CC(C)(C)c1ccc(Cc2ccccc2)nn1      CC(C)(C)c1ccc(Cc2ccccc2)[nH+]n1      981.0
hydroxymethyl    OCc1ccc(Cc2ccccc2)nn1            OCc1ccc(Cc2ccccc2)[nH+]n1            964.8
formyl           O=Cc1ccc(Cc2ccccc2)nn1           O=Cc1ccc(Cc2ccccc2)[nH+]n1           933.4
methoxy          COc1ccc(Cc2ccccc2)nn1            COc1ccc(Cc2ccccc2)[nH+]n1            972.2
carboxy          O=C(O)c1ccc(Cc2ccccc2)nn1        O=C(O)c1ccc(Cc2ccccc2)[nH+]n1        926.7